Computed reaction enthalpies from bond strengths (isolated molecules, 298.15 K, bond dissociation enthalpies in kJ/mol, ±2 kJ/mol):

C=CC1CC(C)C(=O)O1 + [H][H] (hydrogen) → C=C (ethylene) + CC1CCOC1=O; broken C-C in C=CC1CC(C)C(=O)O1 416, H-H in [H][H] (hydrogen) 435; formed C-H in C=C (ethylene) 462, C-H in CC1CCOC1=O 407; ΔH 851 - 869 = -18 kJ/mol

C=CC1CC(C2CC2)C(=O)O1 + C (methane) → CC1CC1 (methylcyclopropane) + C=CC1CCC(=O)O1; broken C-C in C=CC1CC(C2CC2)C(=O)O1 392, C-H in C (methane) 438; formed C-C in CC1CC1 (methylcyclopropane) 412, C-H in C=CC1CCC(=O)O1 400; ΔH 830 - 812 = 18 kJ/mol